# Bond dissociation enthalpies (computed, gas phase, 298.15 K, from a machine-learned potential, ±0.5 kcal/mol)

## CSc1cc(C(F)(F)F)[nH]n1

bond	radicals formed	bond dissociation enthalpy (kcal/mol)
C-S	methyl radical, [CH3] + FC(F)(F)c1cc([S])n[nH]1	69.7
C-S	C[S] + FC(F)(F)c1c[c]n[nH]1	92.0
C-H	[CH2]Sc1cc(C(F)(F)F)[nH]n1 + hydrogen atom, [H]	95.3
N-H	CSC1=N[N]C(C(F)(F)F)=C1 + hydrogen atom, [H]	96.1
C-C	CSc1c[c][nH]n1 + F[C](F)F	114.2
C-F	CSc1cc([C](F)F)[nH]n1 + fluorine atom, [F]	119.5
C-H	CSc1[c]c(C(F)(F)F)[nH]n1 + hydrogen atom, [H]	122.1

## Nc1nccc(OC(F)(F)F)n1

bond	radicals formed	bond dissociation enthalpy (kcal/mol)
C-O	Nc1nccc([O])n1 + F[C](F)F	89.8
N-H	[NH]c1nccc(OC(F)(F)F)n1 + hydrogen atom, [H]	105.3
C-H	Nc1n[c]cc(OC(F)(F)F)n1 + hydrogen atom, [H]	107.9
C-O	Nc1n[c]ccn1 + [O]C(F)(F)F	110.0
C-N	amino radical, [NH2] + FC(F)(F)Oc1ccn[c]n1	113.1
C-H	Nc1nc[c]c(OC(F)(F)F)n1 + hydrogen atom, [H]	118.0
C-F	Nc1nccc(O[C](F)F)n1 + fluorine atom, [F]	126.5

## O=C(O)c1ccnc(Cl)n1

bond	radicals formed	bond dissociation enthalpy (kcal/mol)
C-Cl	O=C(O)c1ccn[c]n1 + chlorine atom, [Cl]	93.6
C-C	O=[C]O + Clc1n[c]ccn1	100.1
C-H	O=C(O)c1c[c]nc(Cl)n1 + hydrogen atom, [H]	108.7
C-O	O=[C]c1ccnc(Cl)n1 + hydroxyl radical, [OH]	113.0
O-H	[O]C(=O)c1ccnc(Cl)n1 + hydrogen atom, [H]	113.5
C-H	O=C(O)c1[c]cnc(Cl)n1 + hydrogen atom, [H]	118.1